# Computed conformers (gas phase, atoms numbered as in the SMILES, hydrogens last, ±0.4 kJ/mol)

## CC(C)CCO[C@@H]1[C@@H]2S[C@@H]2N[C@@H]1OC(=O)[C@]12CCN[C@H]1SNC2

| conformer | shape | ΔE (kJ/mol) |
| --- | --- | --- |
| 1 | C1-C2-C4-C5 -179°; C2-C4-C5-O6 54°; C4-C5-O6-C7 80°; C5-O6-C7-C8 -137°; N11-C12-O13-C14 164° | 0.00 |
| 2 | C1-C2-C4-C5 -64°; C2-C4-C5-O6 -174°; C4-C5-O6-C7 -84°; C5-O6-C7-C8 -85°; N11-C12-O13-C14 161° | 12.49 |
| 3 | C1-C2-C4-C5 -57°; C2-C4-C5-O6 -48°; C4-C5-O6-C7 -74°; C5-O6-C7-C8 -77°; N11-C12-O13-C14 159° | 12.56 |
| 4 | C1-C2-C4-C5 -64°; C2-C4-C5-O6 73°; C4-C5-O6-C7 80°; C5-O6-C7-C8 -136°; N11-C12-O13-C14 163° | 19.89 |

## CC(C)CCO[C@@H]1[C@@H]2S[C@@H]2N[C@H]1OC(=O)[C@@]12CCN[C@H]1SNC2

| conformer | shape | ΔE (kJ/mol) |
| --- | --- | --- |
| 1 | C1-C2-C4-C5 -65°; C2-C4-C5-O6 -175°; C4-C5-O6-C7 179°; C5-O6-C7-C8 -69°; N11-C12-O13-C14 -173° | 0.00 |
| 2 | C1-C2-C4-C5 -63°; C2-C4-C5-O6 -174°; C4-C5-O6-C7 179°; C5-O6-C7-C8 -69°; N11-C12-O13-C14 -171° | 0.24 |
| 3 | C1-C2-C4-C5 -176°; C2-C4-C5-O6 171°; C4-C5-O6-C7 -171°; C5-O6-C7-C8 -72°; N11-C12-O13-C14 64°; hydrogen bond N11-H···O15 2.16 Å; hydrogen bond N19-H···O15 2.18 Å | 2.31 |
| 4 | C1-C2-C4-C5 61°; C2-C4-C5-O6 179°; C4-C5-O6-C7 -179°; C5-O6-C7-C8 -164°; N11-C12-O13-C14 -63°; hydrogen bond N19-H···O15 2.23 Å | 6.26 |
| 5 | C1-C2-C4-C5 -174°; C2-C4-C5-O6 174°; C4-C5-O6-C7 -76°; C5-O6-C7-C8 -109°; N11-C12-O13-C14 -82° | 22.77 |

## CC(C)CCO[C@@H]1[C@@H]2S[C@@H]2N[C@H]1OC(=O)[C@]12CCN[C@@H]1SNC2

| conformer | shape | ΔE (kJ/mol) |
| --- | --- | --- |
| 1 | C1-C2-C4-C5 175°; C2-C4-C5-O6 -174°; C4-C5-O6-C7 -176°; C5-O6-C7-C8 -67°; N11-C12-O13-C14 -66° | 0.00 |
| 2 | C1-C2-C4-C5 -61°; C2-C4-C5-O6 -170°; C4-C5-O6-C7 -69°; C5-O6-C7-C8 -62°; N11-C12-O13-C14 -153° | 13.10 |